Conformers, calculated (gas phase, atoms numbered as in the SMILES, hydrogens last, from a machine-learned potential, ±0.1 kcal/mol)

**O=C(O[C@H]1C[C@H]2CNCC[C@@H]21)C1CCCC1**

conformer	shape	ΔE (kcal/mol)
1	O1-C2-O3-C4 1°; C2-O3-C4-C5 -178°; O1-C2-C12-C13 19°; C5 on C6 equatorial; C4 on C11 equatorial	0.00
2	O1-C2-O3-C4 2°; C2-O3-C4-C5 77°; O1-C2-C12-C13 24°; C5 on C6 equatorial; C4 on C11 equatorial	0.14
3	O1-C2-O3-C4 -2°; C2-O3-C4-C5 -176°; O1-C2-C12-C13 73°; C5 on C6 equatorial; C4 on C11 equatorial	0.25
4	O1-C2-O3-C4 0°; C2-O3-C4-C5 -180°; O1-C2-C12-C13 -130°; C5 on C6 equatorial; C4 on C11 equatorial	0.52

**O=C(O[C@H]1C[C@@H]2CNCC[C@@H]21)C1CCCC1**

conformer	shape	ΔE (kcal/mol)
1	O1-C2-O3-C4 -2°; C2-O3-C4-C5 174°; O1-C2-C12-C13 -24°	0.00
2	O1-C2-O3-C4 1°; C2-O3-C4-C5 171°; O1-C2-C12-C13 110°	0.25
3	O1-C2-O3-C4 0°; C2-O3-C4-C5 80°; O1-C2-C12-C13 -43°	0.34
4	O1-C2-O3-C4 1°; C2-O3-C4-C5 170°; O1-C2-C12-C13 17°; C5 on C6 axial; C4 on C11 axial	0.99
5	O1-C2-O3-C4 -1°; C2-O3-C4-C5 176°; O1-C2-C12-C13 -120°; C5 on C6 axial; C4 on C11 axial	1.33

**C=C[C@H]1CCC[C@@H](Cl)N1**

conformer	shape	ΔE (kcal/mol)
1	C1-C2-C3-C4 122°; C2 on C3 axial; Cl8 on C7 axial	0.00
2	C1-C2-C3-C4 20°; C2 on C3 axial; Cl8 on C7 axial	1.46
3	C1-C2-C3-C4 117°; C2 on C3 equatorial; Cl8 on C7 equatorial	1.48
4	C1-C2-C3-C4 -112°; C2 on C3 equatorial; Cl8 on C7 equatorial	1.81
5	C1-C2-C3-C4 -133°; C2 on C3 axial; Cl8 on C7 axial	2.39

**CS[C@H]1CC[C@H](C(=O)O)C1**

conformer	shape	ΔE (kcal/mol)
1	C1-S2-C3-C4 72°; C5-C6-C7-O8 -99°; C6-C7-O9-H20 -178°	0.00
2	C1-S2-C3-C4 179°; C5-C6-C7-O8 -17°; C6-C7-O9-H20 177°	0.09
3	C1-S2-C3-C4 176°; C5-C6-C7-O8 -100°; C6-C7-O9-H20 -177°	0.17
4	C1-S2-C3-C4 67°; C5-C6-C7-O8 -16°; C6-C7-O9-H20 177°	0.22
5	C1-S2-C3-C4 175°; C5-C6-C7-O8 -23°; C6-C7-O9-H20 177°	0.35

**CS[C@H]1CC[C@@H](C(=O)O)C1**

conformer	shape	ΔE (kcal/mol)
1	C1-S2-C3-C4 -169°; C5-C6-C7-O8 143°; C6-C7-O9-H20 -177°	0.00
2	C1-S2-C3-C4 -55°; C5-C6-C7-O8 96°; C6-C7-O9-H20 177°	0.73
3	C1-S2-C3-C4 177°; C5-C6-C7-O8 17°; C6-C7-O9-H20 -177°	0.92
4	C1-S2-C3-C4 66°; C5-C6-C7-O8 9°; C6-C7-O9-H20 -177°	0.98
5	C1-S2-C3-C4 -54°; C5-C6-C7-O8 17°; C6-C7-O9-H20 -177°	1.34

**CS[C@H]1NC[C@@H](C(=O)O)[C@]1(F)/C=C\c1snnc1C(C)(C)C**

conformer	shape	ΔE (kcal/mol)
1	C1-S2-C3-N4 71°; C5-C6-C7-O8 -156°; C6-C7-O9-H31 176°; C6-C10-C12-C13 114°; C12-C13-C14-S15 -66°	0.00
2	C1-S2-C3-N4 -51°; C5-C6-C7-O8 10°; C6-C7-O9-H31 -178°; C6-C10-C12-C13 117°; C12-C13-C14-S15 -62°	0.28
3	C1-S2-C3-N4 80°; C5-C6-C7-O8 6°; C6-C7-O9-H31 -178°; C6-C10-C12-C13 -162°; C12-C13-C14-S15 -64°	0.60
4	C1-S2-C3-N4 79°; C5-C6-C7-O8 -173°; C6-C7-O9-H31 179°; C6-C10-C12-C13 -130°; C12-C13-C14-S15 -86°	0.72
5	C1-S2-C3-N4 166°; C5-C6-C7-O8 -117°; C6-C7-O9-H31 9°; C6-C10-C12-C13 -177°; C12-C13-C14-S15 -75°	1.10